Computed effects of one substituent (gas phase, 298.15 K, from a machine-learned potential, ±0.03 eV)

**Bond dissociation enthalpy**

substituent: molecule | product | bond dissociation enthalpy (eV)
trifluoromethyl: CC(=O)CC(=O)c1cccc(C(F)(F)F)c1 | CC(=O)CC(=O)c1[c]c(C(F)(F)F)ccc1 + [H] | 4.956
chloro: CC(=O)CC(=O)c1cccc(Cl)c1 | CC(=O)CC(=O)c1[c]c(Cl)ccc1 + [H] | 4.974
methoxy: COc1cccc(C(=O)CC(C)=O)c1 | COc1[c]c(C(=O)CC(C)=O)ccc1 + [H] | 4.876
isopropyl: CC(=O)CC(=O)c1cccc(C(C)C)c1 | CC(=O)CC(=O)c1[c]c(C(C)C)ccc1 + [H] | 4.838
mercapto: CC(=O)CC(=O)c1cccc(S)c1 | CC(=O)CC(=O)c1[c]c(S)ccc1 + [H] | 4.890
vinyl: C=Cc1cccc(C(=O)CC(C)=O)c1 | C=Cc1[c]c(C(=O)CC(C)=O)ccc1 + [H] | 4.862
bromo: CC(=O)CC(=O)c1cccc(Br)c1 | CC(=O)CC(=O)c1[c]c(Br)ccc1 + [H] | 4.952
dimethylamino: CC(=O)CC(=O)c1cccc(N(C)C)c1 | CC(=O)CC(=O)c1[c]c(N(C)C)ccc1 + [H] | 4.794
carbamoyl: CC(=O)CC(=O)c1cccc(C(N)=O)c1 | CC(=O)CC(=O)c1[c]c(C(N)=O)ccc1 + [H] | 4.768
cyclopropyl: CC(=O)CC(=O)c1cccc(C2CC2)c1 | CC(=O)CC(=O)c1[c]c(C2CC2)ccc1 + [H] | 4.801
acetyl: CC(=O)CC(=O)c1cccc(C(C)=O)c1 | CC(=O)CC(=O)c1[c]c(C(C)=O)ccc1 + [H] | 4.843
methyl: CC(=O)CC(=O)c1cccc(C)c1 | CC(=O)CC(=O)c1[c]c(C)ccc1 + [H] | 4.874
phenyl: CC(=O)CC(=O)c1cccc(-c2ccccc2)c1 | CC(=O)CC(=O)c1[c]c(-c2ccccc2)ccc1 + [H] | 4.859
methylsulfonyl: CC(=O)CC(=O)c1cccc(S(C)(=O)=O)c1 | CC(=O)CC(=O)c1[c]c(S(C)(=O)=O)ccc1 + [H] | 4.906
hydroxy: CC(=O)CC(=O)c1cccc(O)c1 | CC(=O)CC(=O)c1[c]c(O)ccc1 + [H] | 4.921
acetamido: CC(=O)CC(=O)c1cccc(NC(C)=O)c1 | CC(=O)CC(=O)c1[c]c(NC(C)=O)ccc1 + [H] | 4.820
ethynyl: C#Cc1cccc(C(=O)CC(C)=O)c1 | C#Cc1[c]c(C(=O)CC(C)=O)ccc1 + [H] | 4.946
cyano: CC(=O)CC(=O)c1cccc(C#N)c1 | CC(=O)CC(=O)c1[c]c(C#N)ccc1 + [H] | 4.973
hydroxymethyl: CC(=O)CC(=O)c1cccc(CO)c1 | CC(=O)CC(=O)c1[c]c(CO)ccc1 + [H] | 4.848
tert-butyl: CC(=O)CC(=O)c1cccc(C(C)(C)C)c1 | CC(=O)CC(=O)c1[c]c(C(C)(C)C)ccc1 + [H] | 4.817

substituent: molecule | product | bond dissociation enthalpy (eV)
dimethylamino: COP(=O)(OC)c1ccc(N(C)C)cc1 | COP(=O)(OC)c1[c]cc(N(C)C)cc1 + [H] | 4.891
formyl: COP(=O)(OC)c1ccc(C=O)cc1 | COP(=O)(OC)c1[c]cc(C=O)cc1 + [H] | 4.919
trifluoromethyl: COP(=O)(OC)c1ccc(C(F)(F)F)cc1 | COP(=O)(OC)c1[c]cc(C(F)(F)F)cc1 + [H] | 4.936
methylsulfonyl: COP(=O)(OC)c1ccc(S(C)(=O)=O)cc1 | COP(=O)(OC)c1[c]cc(S(C)(=O)=O)cc1 + [H] | 4.930
ethynyl: C#Cc1ccc(P(=O)(OC)OC)cc1 | C#Cc1c[c]c(P(=O)(OC)OC)cc1 + [H] | 4.919
isopropyl: COP(=O)(OC)c1ccc(C(C)C)cc1 | COP(=O)(OC)c1[c]cc(C(C)C)cc1 + [H] | 4.899
H: dimethoxyphosphorylbenzene (COP(=O)(OC)c1ccccc1) | COP(=O)(OC)c1[c]cccc1 + [H] | 4.910
carboxy: COP(=O)(OC)c1ccc(C(=O)O)cc1 | COP(=O)(OC)c1[c]cc(C(=O)O)cc1 + [H] | 4.928

**Imine formation with methylamine with CN**

substituent: molecule | product | reaction enthalpy (eV)
H: CN(C)CC(=O)CCO | CN=C(CCO)CN(C)C + O | -0.088
hydroxy: CN(C)CC(=O)CC(O)O | CN=C(CC(O)O)CN(C)C + O | -0.150
trifluoromethoxy: CN(C)CC(=O)CC(O)OC(F)(F)F | CN=C(CC(O)OC(F)(F)F)CN(C)C + O | 0.080
methylthio: CSC(O)CC(=O)CN(C)C | CN=C(CC(O)SC)CN(C)C + O | 0.005
4-chlorophenyl: CN(C)CC(=O)CC(O)c1ccc(Cl)cc1 | CN=C(CC(O)c1ccc(Cl)cc1)CN(C)C + O | -0.107
aminomethyl: CN(C)CC(=O)CC(O)CN | CN=C(CC(O)CN)CN(C)C + O | -0.035